## Isomers (calculated, gas phase, 298.15 K)

### C7H12BFO8S (±1.2 kJ/mol)

isomer: ΔH relative to the lowest isomer listed (kJ/mol)
CC(=O)OB(O)[C@]1(O)OCC[C@](F)(S(C)(=O)=O)O1: 0
CC(=O)OB(O)[C@]1(O)OCC[C@@](F)(S(C)(=O)=O)O1: 6

### C4H7NO (±0.7 kJ/mol)

C/C=C/C(N)=O: 0
C/C=C\C(N)=O: 8

### C7H9N3O4 (±3 kJ/mol)

COC(=O)c1nnoc1N(C)CC=O: 0
O=[N+]([O-])[C@H]1Cc2c(O)nn(CCO)c21: 279

### C10H15N3OS (±1 kJ/mol)

c1noc(CN[C@H]2CC[C@@H]3SCC[C@H]23)n1: 0
c1noc(CN[C@H]2CC[C@H]3SCC[C@H]32)n1: 5
c1noc(CN[C@H]2CC[C@H]3SCC[C@@H]32)n1: 33
c1noc(CN[C@H]2CC[C@@H]3SCC[C@@H]23)n1: 34